Calculated reaction energies (gas phase, 298.15 K, ±1 kcal/mol)

{"reaction": "Cc1ccc(C2NC(=O)C2[Si](C)(C)C)cc1 + O[N+](=O)[O-] = Cc1ccc(C2NC(=O)C2[Si](C)(C)C)cc1[N+](=O)[O-] + O", "type": "nitration of the aromatic ring with nitric acid", "reaction_enthalpy_kcal_per_mol": -28.6, "gibbs_energy_of_reaction_kcal_per_mol": -26.0}
{"reaction": "Cc1ccc(C2NC(=O)C2[Si](C)(C)C)cc1 + ClCl = Cc1ccc(C2NC(=O)C2[Si](C)(C)C)cc1Cl + Cl", "type": "chlorination of the aromatic ring", "reaction_enthalpy_kcal_per_mol": -30.2, "gibbs_energy_of_reaction_kcal_per_mol": -28.8}